**Computed geometry and vibrations (gas phase, Å, at the energy minimum)**

C=C(C)/C=C(/C(N)=O)C1CC1, C9H13NO:

24
C9H13NO
C 1.130 0.208 2.186
C -0.177 0.298 1.914
C -1.225 -0.064 2.929
C -0.690 0.826 0.645
C -0.226 0.631 -0.602
C -0.937 1.402 -1.683
N -0.386 1.307 -2.924
O -1.912 2.101 -1.468
C 0.913 -0.252 -0.975
C 0.663 -1.457 -1.860
C 1.022 -1.638 -0.415
H 1.878 0.505 1.465
H 1.472 -0.144 3.149
H -0.773 -0.396 3.860
H -1.865 0.794 3.138
H -1.871 -0.858 2.551
H -1.571 1.457 0.712
H -0.880 1.750 -3.676
H 0.294 0.601 -3.129
H 1.855 0.254 -1.152
H 1.402 -1.705 -2.607
H -0.362 -1.654 -2.141
H 0.237 -1.956 0.254
H 2.005 -2.010 -0.173

Harmonic vibrations (cm^-1): 42, 60, 110, 124, 147, 183, 188, 242, 281, 302, 344, 389, 436, 481, 506, 560, 603, 635, 687, 762, 774, 813, 832, 883, 917, 925, 942, 963, 1000, 1028, 1060, 1064, 1081, 1090, 1104, 1137, 1146, 1206, 1226, 1276, 1345, 1370, 1415, 1435, 1447, 1471, 1488, 1502, 1513, 1615, 1673, 1684, 1752, 3033, 3095, 3131, 3134, 3137, 3147, 3149, 3154, 3226, 3242, 3247, 3606, 3745
Zero-point energy: 534.2 kJ/mol
Entropy at 298.15 K (vibrations below 60 cm^-1 counted as 60): 447.7 J/(mol K)
Rotational constants (GHz): 1.480, 0.853, 0.604

CC(=O)O/C=C/C=N/S(C)(=O)=O, C6H9NO4S:

21
C6H9NO4S
C -1.760 -0.123 -4.605
C -0.622 -0.070 -3.641
O 0.544 -0.115 -3.896
O -1.105 0.043 -2.353
C -0.181 0.116 -1.356
C -0.577 0.226 -0.084
C 0.422 0.304 0.954
N 0.083 0.412 2.187
S 1.355 0.552 3.267
C 0.917 -0.716 4.402
O 1.213 1.817 3.911
O 2.602 0.206 2.650
H -2.398 -0.972 -4.368
H -2.360 0.779 -4.509
H -1.372 -0.213 -5.613
H 0.853 0.082 -1.672
H -1.622 0.261 0.187
H 1.474 0.267 0.662
H 0.955 -1.674 3.894
H -0.076 -0.507 4.785
H 1.655 -0.675 5.200

Harmonic vibrations (cm^-1): 29, 46, 61, 83, 91, 162, 172, 186, 211, 227, 298, 325, 360, 392, 450, 468, 527, 533, 589, 592, 656, 776, 821, 876, 910, 978, 982, 986, 1014, 1036, 1072, 1173, 1185, 1197, 1239, 1281, 1325, 1358, 1381, 1395, 1412, 1462, 1465, 1479, 1486, 1650, 1702, 1840, 3068, 3069, 3081, 3144, 3174, 3187, 3188, 3211, 3213
Zero-point energy: 408.4 kJ/mol
Entropy at 298.15 K (vibrations below 60 cm^-1 counted as 60): 485.3 J/(mol K)
Rotational constants (GHz): 3.011, 0.241, 0.234

CC(=O)O/C=C\C=N\S(C)(=O)=O, C6H9NO4S:

21
C6H9NO4S
C 3.332 2.318 0.020
C 1.994 2.753 -0.481
O 1.717 3.797 -0.993
O 1.069 1.755 -0.265
C -0.216 2.007 -0.650
C -1.168 1.083 -0.476
C -0.905 -0.209 0.118
N -1.859 -1.054 0.274
S -1.427 -2.480 1.043
C -2.121 -3.640 -0.079
O -0.003 -2.653 1.062
O -2.160 -2.525 2.266
H 3.277 2.159 1.095
H 4.067 3.080 -0.209
H 3.605 1.371 -0.440
H -0.386 2.980 -1.085
H -2.178 1.311 -0.781
H 0.113 -0.443 0.428
H -3.183 -3.436 -0.170
H -1.616 -3.554 -1.036
H -1.951 -4.621 0.359

Harmonic vibrations (cm^-1): 28, 34, 56, 87, 94, 156, 171, 186, 210, 223, 322, 336, 345, 424, 436, 494, 536, 558, 591, 626, 664, 779, 820, 831, 940, 979, 982, 986, 1002, 1038, 1072, 1074, 1182, 1202, 1235, 1249, 1354, 1358, 1385, 1410, 1430, 1461, 1466, 1478, 1486, 1642, 1696, 1839, 3068, 3069, 3114, 3143, 3174, 3187, 3188, 3218, 3235
Zero-point energy: 408.8 kJ/mol
Entropy at 298.15 K (vibrations below 60 cm^-1 counted as 60): 483.5 J/(mol K)
Rotational constants (GHz): 2.151, 0.299, 0.279

C=C/C=C(/C(=O)C(N)=O)c1ccc(Cl)cc1, C12H10ClNO2:

26
C12H10ClNO2
C -0.793 3.621 0.510
C -0.748 2.282 0.453
C 0.257 1.594 -0.331
C 0.405 0.249 -0.402
C 1.363 -0.357 -1.348
O 1.317 -1.539 -1.643
C 2.491 0.482 -2.000
N 3.021 -0.160 -3.060
O 2.860 1.567 -1.594
C -0.411 -0.688 0.409
C -1.220 -1.659 -0.183
C -1.985 -2.518 0.595
C -1.930 -2.412 1.979
Cl -2.877 -3.486 2.952
C -1.126 -1.464 2.593
C -0.370 -0.607 1.802
H -0.067 4.224 -0.020
H -1.547 4.136 1.087
H -1.478 1.693 0.992
H 0.925 2.215 -0.910
H 3.842 0.227 -3.486
H 2.764 -1.118 -3.215
H -1.254 -1.746 -1.259
H -2.616 -3.265 0.137
H -1.091 -1.402 3.671
H 0.267 0.131 2.272

Harmonic vibrations (cm^-1): 25, 40, 51, 54, 94, 116, 155, 181, 198, 232, 295, 312, 333, 366, 385, 413, 421, 437, 453, 506, 541, 594, 611, 641, 661, 674, 686, 731, 779, 823, 840, 845, 894, 945, 962, 968, 979, 984, 1030, 1036, 1098, 1119, 1122, 1164, 1188, 1199, 1265, 1296, 1323, 1328, 1375, 1410, 1427, 1459, 1532, 1594, 1606, 1621, 1645, 1667, 1700, 1768, 3150, 3184, 3186, 3205, 3208, 3212, 3219, 3248, 3595, 3736
Zero-point energy: 509.3 kJ/mol
Entropy at 298.15 K (vibrations below 60 cm^-1 counted as 60): 521.5 J/(mol K)
Rotational constants (GHz): 0.812, 0.245, 0.200